Calculated positions (Å), a relaxed molecule. Atoms in the order of the SMILES, hydrogens last

**CC#CBCC(C)C**

atom x y z
C1 -3.118 0.229 2.272
C2 -1.935 -0.441 1.748
C3 -0.948 -0.997 1.305
B4 0.287 -1.675 0.752
C5 1.035 -1.152 -0.515
C6 0.721 0.253 -1.024
C7 1.261 1.303 -0.061
C8 1.288 0.473 -2.422
H9 -3.296 -0.045 3.310
H10 -3.992 -0.059 1.689
H11 -3.010 1.310 2.206
H12 0.661 -2.679 1.277
H13 0.768 -1.896 -1.285
H14 2.117 -1.281 -0.396
H15 -0.367 0.361 -1.069
H16 2.349 1.232 0.003
H17 1.012 2.311 -0.397
H18 0.852 1.170 0.941
H19 2.373 0.358 -2.413
H20 0.881 -0.248 -3.131
H21 1.061 1.475 -2.788

Bonds of each atom but hydrogen, with their lengths:
C1: C2 1.457, H9 1.088, H10 1.089, H11 1.088
C2: C1 1.457, C3 1.216
C3: C2 1.216, B4 1.514
B4: C3 1.514, C5 1.562, H12 1.193
C5: B4 1.562, C6 1.527, H13 1.104, H14 1.096
C6: C5 1.527, C7 1.524, C8 1.525, H15 1.094
C7: C6 1.524, H16 1.092, H17 1.091, H18 1.090
C8: C6 1.525, H19 1.091, H20 1.090, H21 1.091

Triple bond: C2#C3

Angles: C1–C2–C3 180°, C2–C3–B4 179°, C3–B4–C5 123°, B4–C5–C6 119°, C5–C6–C7 111°, C5–C6–C8 111°, C7–C6–C8 110°